Bonds broken and formed (calculated, gas phase, 298.15 K, bond dissociation enthalpies in kJ/mol, from a machine-learned potential, ±2 kJ/mol):

C=Cc1cccc(C=CCC)c1 + CCl → C + C=Cc1cccc(C=CCC)c1Cl; broken H-C in C=Cc1cccc(C=CCC)c1 470, C-Cl in CCl 350; formed H-C in C 438, C-Cl in C=Cc1cccc(C=CCC)c1Cl 398; ΔH 820 - 836 = -16 kJ/mol

Fc1ccc(Br)o1 + Cl → Fc1cc(Cl)c(Br)o1 + [H][H]; broken C-H in Fc1ccc(Br)o1 507, Cl-H in Cl 431; formed C-Cl in Fc1cc(Cl)c(Br)o1 424, H-H in [H][H] 435; ΔH 938 - 859 = 79 kJ/mol